Calculated bonds broken and formed (gas phase, 298.15 K, bond dissociation enthalpies in kcal/mol, ±0.5 kcal/mol):

Fc1n[nH]nc1F + Cl → Fc1n[nH]nc1Cl + F
Broken: C-F in Fc1n[nH]nc1F 128.2, Cl-H in Cl 103.0
Formed: C-Cl in Fc1n[nH]nc1Cl 100.5, F-H in F 136.3
ΔH = 231.2 - 236.8 = -5.6 kcal/mol